Calculated electron affinities of radicals (isolated molecules, 298.15 K, ±1.8 kJ/mol)

radical	anion	electron affinity (kJ/mol)
COC(Cl)C[O]	COC(Cl)C[O-]	233